Computed forces (±0.009 eV/Å), one bond to hydrogen stretched or pressed. Atoms in the order of the SMILES, hydrogens last

molecule,bond,relaxed length (Å),length (Å),"force on H, away from its neighbour (eV/Å)",energy above the relaxed shape (eV)
O=C(O)C[SiH2]C[N+](=O)[O-],C4–H11,1.09,1.19,-2.65,0.16